**Reaction thermochemistry (computed, gas phase, 298.15 K, machine-learned potential, ±0.03 eV)**

reaction: type; reaction enthalpy (eV)
CC(=O)NNC(N)=O + ClCl → NC(=O)NNC(=O)CCl + Cl: chlorination of a saturated carbon; -1.101
CC(=O)NNC(N)=O + O → CC(=O)NNC(=O)O + N: hydrolysis of the C(=O)-N bond; 0.070
CC(=O)ONC(=O)NCN + O → CC(=O)ONC(=O)O + NCN: hydrolysis of the C(=O)-N bond; 0.325
CC(=O)ONC(=O)NCN + O → CC(=O)ON + NCNC(=O)O: hydrolysis of the C(=O)-N bond; -0.047
CC(C)(C)NC(=O)NCO + ClCl → CC(C)(CCl)NC(=O)NCO + Cl: chlorination of a saturated carbon; -1.219
CC(C)(C)NC(=O)NCO + C → CC + CC(C)NC(=O)NCO: exchange of groups with methane; 0.200
CC(C)(C)NC(=O)Nc1ccncc1 + O[N+](=O)[O-] → CC(C)(C)NC(=O)Nc1ccncc1[N+](=O)[O-] + O: nitration of the aromatic ring with nitric acid; -1.338
CC(C)(C)NC(=O)Nc1ccncc1 + C → CC + CC(C)NC(=O)Nc1ccncc1: exchange of groups with methane; 0.199
CC(C)NC(=O)NC(C)(C)C + ClCl → CC(CCl)NC(=O)NC(C)(C)C + Cl: chlorination of a saturated carbon; -1.299
CC(C)NC(=O)NC(C)(C)C + C → CC + CC(C)NC(=O)NC(C)C: exchange of groups with methane; 0.198
CCNC(=O)NC(=O)O + C → CC + CNC(=O)NC(=O)O: exchange of groups with methane; 0.204
CCNC(=O)NC(=O)O + O → CCNC(=O)O + NC(=O)O: hydrolysis of the C(=O)-N bond; 0.047